## Electron affinities of radicals (computed, isolated molecules, 298.15 K, machine-learned potential, ±2 kJ/mol)

radical	anion	electron affinity (kJ/mol)
[NH]CN1CCC(Br)CC1	[NH-]CN1CCC(Br)CC1	123.9
C=C(C)C([CH]C(=O)OC)OC(C)=O	C=C(C)C([CH-]C(=O)OC)OC(C)=O	221.4
[CH2]C(=O)OC(CC(=O)OC)C(=C)C	C=C(C)C(CC(=O)OC)OC([CH2-])=O	195.1